Bond dissociation enthalpy by substituent (calculated, isolated molecules, 298.15 K, machine-learned potential, ±0.5 kcal/mol)

substituent	molecule	product	bond dissociation enthalpy (kcal/mol)
carbamoyl	CSc1cccc(C(N)=O)c1	CSc1[c]c(C(N)=O)ccc1 + [H]	111.2
H	CSc1ccccc1	CSc1[c]cccc1 + [H]	111.2
chloromethyl	CSc1cccc(CCl)c1	CSc1[c]c(CCl)ccc1 + [H]	112.5
hydroxymethyl	CSc1cccc(CO)c1	CSc1[c]c(CO)ccc1 + [H]	112.9
ethynyl	C#Cc1cccc(SC)c1	C#Cc1[c]c(SC)ccc1 + [H]	113.4

substituent	molecule	product	bond dissociation enthalpy (kcal/mol)
aminomethyl	NCc1ccc(O)o1	NCc1[c]cc(O)o1 + [H]	119.5
acetyl	CC(=O)c1ccc(O)o1	CC(=O)c1[c]cc(O)o1 + [H]	119.6
ethynyl	C#Cc1ccc(O)o1	C#Cc1[c]cc(O)o1 + [H]	120.2
trifluoromethyl	Oc1ccc(C(F)(F)F)o1	Oc1c[c]c(C(F)(F)F)o1 + [H]	120.9
methylsulfonyl	CS(=O)(=O)c1ccc(O)o1	CS(=O)(=O)c1[c]cc(O)o1 + [H]	121.4

substituent	molecule	product	bond dissociation enthalpy (kcal/mol)
H	CC([SiH3])CN	C[CH][SiH3] + [CH2]N	77.8
hydroxymethyl	NCC([SiH3])CCO	[CH2]N + OCC[CH][SiH3]	78.7
cyanomethyl	N#CCCC([SiH3])CN	N#CCC[CH][SiH3] + [CH2]N	78.7
4-chlorophenyl	NCC([SiH3])Cc1ccc(Cl)cc1	[CH2]N + [SiH3][CH]Cc1ccc(Cl)cc1	78.7
4-pyridyl	NCC([SiH3])Cc1ccncc1	[CH2]N + [SiH3][CH]Cc1ccncc1	78.8